# Electron affinities of radicals (calculated, gas phase, 298.15 K, machine-learned potential, ±0.02 eV)

| radical | anion | electron affinity (eV) |
| --- | --- | --- |
| C=CCC[C](C)C(=O)OC | C=CCC[C-](C)C(=O)OC | 1.448 |